# Bonds broken and formed, calculated (gas phase, 298.15 K, bond dissociation enthalpies in kcal/mol, machine-learned potential, ±0.5 kcal/mol)

dimethylphosphinocyclopropane (CP(C)C1CC1) + chlorine (ClCl) -> CP(C)C1CC1Cl + hydrogen chloride (Cl): ΔH -28.2 kcal/mol
  broken: C-H in dimethylphosphinocyclopropane (CP(C)C1CC1) 108.5, Cl-Cl in chlorine (ClCl) 57.8
  formed: C-Cl in CP(C)C1CC1Cl 91.5, H-Cl in hydrogen chloride (Cl) 103.0